Conformers (computed, isolated molecules, atoms numbered as in the SMILES, hydrogens last, from a machine-learned potential, ±0.004 eV)

N#CCC(O)(O)CC(=O)O:

conformer,shape,ΔE (eV)
1,C2-C3-C4-O5 67°; C3-C4-O5-H13 -167°; C3-C4-O6-H14 -82°; C3-C4-C7-C8 177°; C4-C7-C8-O9 -35°; hydrogen bond O5-H···O9 1.90 Å,0.000
2,C2-C3-C4-O5 -56°; C3-C4-O5-H13 69°; C3-C4-O6-H14 170°; C3-C4-C7-C8 -176°; C4-C7-C8-O9 33°; hydrogen bond O6-H···O9 1.93 Å,0.007
3,C2-C3-C4-O5 65°; C3-C4-O5-H13 160°; C3-C4-O6-H14 76°; C3-C4-C7-C8 -66°; C4-C7-C8-O9 -18°; hydrogen bond O6-H···O9 1.98 Å,0.090
4,C2-C3-C4-O5 65°; C3-C4-O5-H13 174°; C3-C4-O6-H14 64°; C3-C4-C7-C8 172°; C4-C7-C8-O9 -131°,0.101
5,C2-C3-C4-O5 -67°; C3-C4-O5-H13 168°; C3-C4-O6-H14 75°; C3-C4-C7-C8 172°; C4-C7-C8-O9 -129°,0.111

C=C(C)C/C=C\COC:

conformer,shape,ΔE (eV)
1,C1-C2-C4-C5 -110°; C2-C4-C5-C6 -108°; C5-C6-C7-O8 -118°; C6-C7-O8-C9 73°,0.000
2,C1-C2-C4-C5 -10°; C2-C4-C5-C6 115°; C5-C6-C7-O8 -123°; C6-C7-O8-C9 71°,0.000
3,C1-C2-C4-C5 11°; C2-C4-C5-C6 -105°; C5-C6-C7-O8 -118°; C6-C7-O8-C9 72°,0.007
4,C1-C2-C4-C5 -112°; C2-C4-C5-C6 -110°; C5-C6-C7-O8 -123°; C6-C7-O8-C9 -176°,0.014
5,C1-C2-C4-C5 9°; C2-C4-C5-C6 -105°; C5-C6-C7-O8 -124°; C6-C7-O8-C9 -175°,0.019

CO/C(CC(N)=O)=N\COC(C)=O:

conformer,shape,ΔE (eV)
1,C1-O2-C3-C4 0°; O2-C3-C4-C5 -79°; C3-C4-C5-N6 -34°; C4-C5-N6-H19 -2°; C3-N8-C9-O10 159°; hydrogen bond N6-H···O13 2.12 Å,0.000
2,C1-O2-C3-C4 -4°; O2-C3-C4-C5 -85°; C3-C4-C5-N6 -63°; C4-C5-N6-H19 12°; C3-N8-C9-O10 179°,0.133
3,C1-O2-C3-C4 6°; O2-C3-C4-C5 -176°; C3-C4-C5-N6 -6°; C4-C5-N6-H19 5°; C3-N8-C9-O10 177°; hydrogen bond N6-H···N8 1.93 Å,0.151

N#CCCOCc1cnsn1:

conformer,shape,ΔE (eV)
1,C2-C3-C4-O5 64°; C3-C4-O5-C6 -169°; C4-O5-C6-C7 72°; O5-C6-C7-C8 34°,0.000
2,C2-C3-C4-O5 180°; C3-C4-O5-C6 179°; C4-O5-C6-C7 -71°; O5-C6-C7-C8 -65°,0.030
3,C2-C3-C4-O5 180°; C3-C4-O5-C6 -180°; C4-O5-C6-C7 180°; O5-C6-C7-C8 1°,0.030
4,C2-C3-C4-O5 -64°; C3-C4-O5-C6 175°; C4-O5-C6-C7 -176°; O5-C6-C7-C8 22°,0.032
5,C2-C3-C4-O5 65°; C3-C4-O5-C6 -175°; C4-O5-C6-C7 -71°; O5-C6-C7-C8 -70°,0.036